Distorted molecules: calculated forces (eV/Å, ±0.009) and positions (Å); atoms in the order of the SMILES, hydrogens last

**C=C[C@@H](N/C=C\Oc1ccccc1)[N+](=O)[O-]**

Energy above the relaxed shape: 2.106 eV

atom Fx Fy Fz x y z
C1 1.381 -0.466 -0.650 4.547 -0.283 -2.449
C2 -1.718 0.919 0.299 3.565 -0.710 -1.681
C3 1.999 2.292 -3.450 3.002 0.088 -0.456
N4 1.357 4.239 2.969 1.596 0.290 -0.603
C5 4.448 -0.432 -3.019 1.014 1.099 0.502
C6 -2.693 -4.313 -2.706 -0.107 0.914 1.077
O7 2.465 1.061 0.537 -0.903 -0.205 0.618
C8 -2.320 0.818 1.311 -2.225 -0.074 0.527
C9 3.834 -2.284 -0.220 -2.926 1.168 0.421
C10 -2.114 3.130 -0.256 -4.269 1.101 0.439
C11 2.967 -2.689 -0.491 -4.996 -0.019 0.636
C12 -3.923 0.913 0.774 -4.280 -1.271 0.705
C13 1.892 2.266 -1.094 -2.953 -1.278 0.762
N14 -0.504 -4.161 5.880 3.508 -0.686 0.628
O15 -1.916 -0.036 -2.052 4.544 -0.383 1.279
O16 1.966 3.000 -1.507 2.785 -1.724 0.980
H17 -0.705 0.498 0.760 4.953 -0.858 -3.312
H18 0.057 0.242 -0.013 5.120 0.583 -2.165
H19 0.149 -0.348 0.166 2.931 -1.535 -1.972
H20 -1.466 -1.919 -0.159 3.604 1.104 -0.377
H21 -1.740 -3.155 -0.535 1.080 -0.487 -0.754
H22 0.001 0.052 0.176 1.654 1.922 0.777
H23 -1.803 2.395 2.907 -0.533 1.520 1.731
H24 -0.474 0.186 0.031 -2.312 2.045 0.250
H25 0.041 -0.736 0.206 -4.777 2.072 0.275
H26 -2.789 0.073 0.009 -6.002 -0.031 0.510
H27 0.596 0.314 -0.176 -4.898 -2.169 0.855
H28 1.013 -1.859 0.304 -2.379 -2.126 0.868

**COC(=O)CO/C=C/OC(C)=O**

Energy above the relaxed shape: 0.837 eV

atom Fx Fy Fz x y z
C1 -0.893 -0.894 0.666 1.536 3.251 0.459
O2 9.703 5.442 -4.929 1.602 1.899 1.123
C3 -6.971 -3.539 3.353 0.628 1.420 1.584
O4 -1.711 0.174 0.302 -0.457 1.929 1.569
C5 -0.313 -0.329 0.250 0.972 0.087 2.226
O6 -0.030 -0.153 0.009 -0.166 -0.685 2.495
C7 0.049 0.048 0.069 -0.778 -1.230 1.413
C8 0.004 0.001 0.025 -0.392 -1.111 0.144
O9 0.007 0.002 -0.083 -1.162 -1.755 -0.815
C10 -0.068 -0.047 0.082 -0.794 -1.565 -2.105
C11 -0.011 -0.027 -0.008 -1.743 -2.269 -3.026
O12 0.053 0.039 -0.032 0.156 -0.910 -2.438
H13 0.193 -0.603 0.264 2.514 3.568 0.119
H14 0.011 -0.060 -0.028 1.133 3.949 1.188
H15 0.014 -0.042 0.056 0.846 3.167 -0.375
H16 -0.018 -0.011 0.006 1.446 0.290 3.184
H17 -0.018 -0.024 -0.002 1.686 -0.448 1.595
H18 -0.005 0.003 -0.011 -1.652 -1.800 1.688
H19 -0.008 -0.004 0.005 0.446 -0.553 -0.237
H20 0.002 0.003 -0.001 -2.703 -1.756 -3.004
H21 0.015 0.023 -0.001 -1.906 -3.291 -2.693
H22 -0.004 0.000 0.005 -1.343 -2.253 -4.033

**C=C[C@H]1CC[C@H](OC(F)(F)F)CC1**

Energy above the relaxed shape: 6.177 eV

atom Fx Fy Fz x y z
C1 -2.030 -1.422 -17.104 3.186 1.074 -1.943
C2 -10.064 -0.473 -3.027 2.109 0.462 -1.906
C3 7.452 -1.926 1.390 1.156 0.342 -0.753
C4 -2.946 4.876 0.961 0.058 1.213 -0.612
C5 -4.721 2.069 -6.367 -0.654 0.937 0.827
C6 -6.677 3.332 -0.972 -1.045 -0.484 0.844
O7 0.322 -1.454 2.414 -1.810 -0.581 2.081
C8 5.796 0.858 -2.979 -3.188 -0.867 2.126
F9 -0.857 -0.643 0.272 -3.536 -0.995 3.353
F10 -1.804 0.713 1.093 -3.307 -1.977 1.342
F11 -2.014 -0.546 -0.171 -3.726 0.209 1.569
C12 0.207 -5.101 -3.129 0.029 -1.334 0.627
C13 -0.535 0.750 0.191 0.798 -1.144 -0.686
H14 -1.076 0.405 3.059 3.698 1.112 -3.055
H15 9.971 3.518 13.783 3.666 1.225 -1.265
H16 1.989 -0.828 1.206 1.402 0.480 -2.866
H17 -2.607 -1.178 -0.344 2.054 0.668 0.027
H18 -0.549 -2.852 -0.299 0.377 2.392 -0.573
H19 0.539 -0.083 1.131 -0.662 1.142 -1.490
H20 2.466 -1.819 0.079 -1.639 1.658 0.867
H21 3.160 1.174 3.710 -0.018 1.205 1.521
H22 1.805 0.185 0.735 -1.894 -0.626 0.052
H23 0.153 -0.327 0.301 -0.373 -2.347 0.590
H24 2.919 0.231 3.587 0.711 -1.309 1.342
H25 -1.666 0.906 0.214 1.730 -1.810 -0.787
H26 0.770 -0.366 0.269 0.068 -1.279 -1.522

**C=CC[C@@H]1C(=O)NC(=O)[C@H]1OC**

Energy above the relaxed shape: 6.997 eV

atom Fx Fy Fz x y z
C1 9.194 -3.036 0.813 0.012 2.794 1.270
C2 -3.207 -7.522 2.672 -0.544 1.694 1.378
C3 -5.596 0.701 3.498 0.213 0.371 1.660
C4 -1.690 -4.114 8.788 -0.254 -0.679 0.699
C5 3.834 -0.746 0.415 0.389 -2.073 1.117
O6 -2.544 2.566 -4.177 0.776 -2.647 2.202
N7 2.323 -6.278 3.219 0.904 -2.492 -0.147
C8 -4.720 6.579 14.821 0.717 -1.805 -1.283
O9 2.966 -3.851 -14.816 0.907 -2.092 -2.304
C10 9.613 -1.417 -3.909 -0.089 -0.399 -0.602
O11 -4.495 4.435 -7.115 -1.170 -0.182 -1.189
C12 -6.453 -5.335 0.339 -0.719 0.661 -2.612
H13 -5.610 9.539 -3.075 -0.420 3.508 0.946
H14 -0.423 0.133 0.570 1.097 2.800 1.056
H15 0.450 0.303 -0.757 -1.624 1.574 1.587
H16 2.776 -0.131 -0.129 1.203 0.614 1.733
H17 1.535 0.669 -2.816 -0.222 0.050 2.790
H18 0.297 0.793 0.344 -1.325 -0.960 0.840
H19 -1.848 3.636 -0.112 1.432 -3.530 -0.141
H20 -1.448 -0.371 -1.072 0.795 0.367 -0.572
H21 1.323 -1.021 -0.421 -0.248 -0.032 -3.233
H22 3.072 4.612 2.027 -0.271 1.459 -2.317
H23 0.656 -0.141 0.890 -1.683 0.897 -3.129